Bond strengths of C=CB(O)O (calculated, gas phase, 298.15 K, ±1.7 kJ/mol):

| bond | radicals formed | bond dissociation enthalpy (kJ/mol) |
| --- | --- | --- |
| C-B | vinyl radical, [CH]=C + O[B]O | 480 |
| B-O | C=C[B]O + hydroxyl radical, [OH] | 619 |
| C-H | [CH]=CB(O)O + hydrogen atom, [H] | 452 |
| C-H | C=[C]B(O)O + hydrogen atom, [H] | 431 |
| O-H | C=CB([O])O + hydrogen atom, [H] | 481 |